# Computed geometry and vibrations (isolated molecules, Å, at the energy minimum)

## C#C[C@@H]1CO[C@H](C(N)=O)C1, C7H9NO2

Harmonic vibrations (cm^-1): 29, 51, 117, 146, 222, 275, 303, 348, 438, 484, 508, 525, 537, 644, 654, 658, 674, 745, 840, 900, 942, 973, 1027, 1053, 1090, 1100, 1105, 1141, 1205, 1254, 1275, 1311, 1327, 1348, 1353, 1404, 1408, 1502, 1528, 1600, 1771, 2179, 3019, 3059, 3070, 3081, 3130, 3153, 3462, 3600, 3742
Zero-point energy: 4.173 eV
Entropy at 298.15 K (vibrations below 60 cm^-1 counted as 60): 408.1 J/(mol K)
Rotational constants (GHz): 2.886, 0.791, 0.709

19
C#C[C@@H]1CO[C@H](C(N)=O)C1
H -1.439 0.258 -0.994
C 0.369 -0.184 0.998
H -1.139 2.013 -0.996
H 1.567 -2.301 -2.598
H -0.157 -1.135 0.919
C -0.776 1.053 -0.640
H -0.170 1.894 1.231
C 1.273 0.037 -0.221
H 0.845 -0.710 -2.606
H -3.863 0.392 2.630
O 0.547 0.868 -1.132
C -2.942 0.560 2.131
H 0.924 -0.180 1.931
C -0.631 0.970 0.877
O 2.330 -2.093 -0.200
H 2.189 0.561 0.054
N 1.273 -1.473 -2.115
C -1.891 0.754 1.574
C 1.690 -1.285 -0.844

## CC(=O)Cc1ccnc(C#N)n1, C8H7N3O

Harmonic vibrations (cm^-1): 24, 45, 84, 134, 146, 164, 220, 295, 358, 397, 465, 480, 504, 540, 570, 603, 692, 757, 804, 818, 871, 902, 951, 1004, 1013, 1030, 1055, 1124, 1146, 1226, 1237, 1290, 1293, 1321, 1398, 1405, 1470, 1474, 1482, 1483, 1596, 1620, 1780, 2297, 3042, 3082, 3112, 3151, 3169, 3192, 3220
Zero-point energy: 3.815 eV
Entropy at 298.15 K (vibrations below 60 cm^-1 counted as 60): 435.3 J/(mol K)
Rotational constants (GHz): 1.666, 0.618, 0.491

19
CC(=O)Cc1ccnc(C#N)n1
C 0.809 1.175 -2.318
C -0.489 -0.527 0.182
C -0.571 2.018 2.690
H 0.631 1.770 -1.421
C -0.388 0.722 2.068
C -0.040 -1.626 0.910
H 0.091 1.510 -3.069
C 0.203 -1.438 2.260
C 0.564 -0.275 -2.022
N -0.715 3.056 3.178
H -1.521 0.103 -1.557
C -0.741 -0.608 -1.294
H 0.113 -2.584 0.436
H 1.820 1.319 -2.684
H 0.546 -2.249 2.888
N -0.659 0.664 0.764
H -1.030 -1.617 -1.576
O 1.345 -1.154 -2.298
N 0.031 -0.258 2.863

## C[S@@](=O)C[C@@](N)(O)OC(F)(F)F, C4H8F3NO3S

Harmonic vibrations (cm^-1): 33, 51, 76, 136, 166, 209, 213, 245, 266, 303, 332, 344, 357, 392, 430, 486, 522, 577, 601, 642, 694, 717, 742, 765, 782, 839, 882, 914, 955, 971, 1004, 1062, 1102, 1160, 1210, 1229, 1236, 1291, 1304, 1341, 1405, 1441, 1458, 1469, 1528, 1651, 3057, 3082, 3148, 3154, 3196, 3448, 3532, 3628
Zero-point energy: 3.830 eV
Entropy at 298.15 K (vibrations below 60 cm^-1 counted as 60): 462.8 J/(mol K)
Rotational constants (GHz): 1.257, 0.620, 0.534

20
C[S@@](=O)C[C@@](N)(O)OC(F)(F)F
C 1.135 0.926 1.574
H -1.940 -0.538 -0.307
H -1.065 -1.379 2.060
H -0.296 1.927 -0.896
S -0.544 -0.068 -2.193
N -0.361 -1.816 1.485
H -1.141 -1.979 -0.963
C -0.995 -0.943 -0.667
F 0.790 2.089 2.121
H -0.693 2.219 -2.618
F 1.515 0.109 2.561
O 0.945 -0.167 -2.313
H 1.465 -0.945 -0.839
O 0.079 0.473 0.883
H 0.435 -2.061 2.058
F 2.203 1.146 0.811
O 1.289 -1.361 0.031
H -1.971 1.695 -1.494
C 0.060 -0.951 0.441
C -0.911 1.624 -1.735

## CP(C)[C@@H](CO)C[SiH3], C5H15OPSi

Harmonic vibrations (cm^-1): 51, 55, 111, 121, 141, 191, 213, 224, 236, 256, 280, 294, 344, 403, 505, 562, 636, 678, 707, 731, 769, 830, 852, 877, 893, 921, 945, 963, 966, 975, 993, 1061, 1117, 1148, 1193, 1216, 1288, 1317, 1326, 1332, 1385, 1427, 1449, 1467, 1471, 1476, 1485, 1524, 2232, 2248, 2261, 2999, 3014, 3024, 3026, 3034, 3080, 3084, 3112, 3114, 3130, 3135, 3784
Zero-point energy: 5.188 eV
Entropy at 298.15 K (vibrations below 60 cm^-1 counted as 60): 453.2 J/(mol K)
Rotational constants (GHz): 1.963, 0.849, 0.685

23
CP(C)[C@@H](CO)C[SiH3]
C 1.574 -1.513 -1.651
C -0.987 0.657 -1.351
H 0.820 -1.840 2.033
C 1.398 -1.800 1.112
H 1.912 -2.754 1.000
H -2.315 2.794 0.574
H 2.000 -2.508 -1.769
H 0.867 0.808 -0.297
H -0.011 0.333 1.973
P 0.295 -1.558 -0.333
H -2.169 -0.866 -1.166
C -0.706 0.589 1.170
Si -1.171 2.390 1.412
H -0.014 3.247 1.067
H -1.519 2.616 2.830
H -1.141 1.737 -1.360
O -2.279 0.087 -1.247
H -0.521 0.391 -2.305
H -1.601 -0.019 1.326
H 1.127 -1.231 -2.603
H 2.375 -0.811 -1.412
H 2.143 -1.006 1.188
C -0.076 0.258 -0.189

## CP(C)Sc1cncnc1, C6H9N2PS

Harmonic vibrations (cm^-1): 46, 77, 78, 195, 203, 230, 232, 253, 298, 298, 406, 411, 473, 487, 631, 692, 721, 739, 766, 833, 867, 904, 929, 973, 998, 1016, 1048, 1105, 1178, 1190, 1206, 1313, 1327, 1360, 1432, 1447, 1458, 1468, 1472, 1480, 1586, 1598, 3028, 3028, 3112, 3112, 3135, 3136, 3176, 3178, 3196
Zero-point energy: 3.938 eV
Entropy at 298.15 K (vibrations below 60 cm^-1 counted as 60): 430.3 J/(mol K)
Rotational constants (GHz): 1.825, 0.656, 0.640

19
CP(C)Sc1cncnc1
C -0.199 -1.264 1.447
H 0.047 1.538 -0.927
N 0.635 1.126 2.455
C -0.345 0.391 2.980
N -0.796 -0.783 2.537
C -1.212 -0.917 -1.813
S 1.627 -1.243 -0.635
H -1.332 -1.998 -1.829
C 1.218 0.628 1.364
P 0.509 -0.482 -2.266
H -0.177 1.785 -2.667
C 0.831 -0.586 0.798
H -1.500 -0.532 -0.834
H -1.873 -0.485 -2.566
H -0.826 0.790 3.863
H 1.458 1.734 -1.995
H -0.541 -2.223 1.077
H 2.021 1.205 0.925
C 0.456 1.316 -1.912

## CC(C)(C)[C@@H]1NC[C@@H]1OC(F)(F)F, C8H14F3NO

Harmonic vibrations (cm^-1): 27, 60, 88, 114, 144, 188, 220, 234, 253, 281, 294, 329, 340, 372, 393, 424, 476, 509, 528, 610, 632, 682, 731, 760, 832, 877, 901, 916, 954, 956, 964, 993, 1001, 1038, 1053, 1080, 1116, 1138, 1169, 1188, 1232, 1259, 1268, 1284, 1298, 1304, 1319, 1337, 1358, 1395, 1399, 1404, 1421, 1433, 1486, 1498, 1498, 1511, 1514, 1516, 1535, 3025, 3029, 3038, 3044, 3070, 3090, 3096, 3100, 3110, 3119, 3130, 3132, 3135, 3539
Zero-point energy: 6.062 eV
Entropy at 298.15 K (vibrations below 60 cm^-1 counted as 60): 474.4 J/(mol K)
Rotational constants (GHz): 1.413, 0.498, 0.439

27
CC(C)(C)[C@@H]1NC[C@@H]1OC(F)(F)F
C -2.041 0.311 1.702
H -1.732 -2.146 0.662
H -1.116 2.422 -0.932
H -0.381 -1.838 -0.426
H 0.038 1.726 0.931
H 1.658 1.537 -0.775
O 1.641 -0.522 -0.742
C 0.936 0.722 -0.813
C -0.100 0.908 -1.919
C -1.232 -1.378 0.071
H -0.434 -0.037 -2.345
H 0.157 1.598 -2.719
H 1.090 -1.146 1.556
H -0.254 -1.496 2.646
H -1.771 1.103 2.404
H 0.513 0.091 2.682
C 0.203 -0.724 2.025
F 3.684 0.274 -1.131
F 3.231 -1.811 -1.424
H -2.528 -0.486 2.264
H -1.935 -1.021 -0.681
C 2.733 -0.591 -1.508
H -2.753 0.712 0.983
C -0.804 -0.232 0.986
C -0.199 0.941 0.209
F 2.474 -0.328 -2.796
N -1.076 1.412 -0.912